**Computed bonds broken and formed (isolated molecules, 298.15 K, bond dissociation enthalpies in kJ/mol, machine-learned potential, ±3 kJ/mol)**

COC(=O)CC(=O)Nc1cccc(SC)c1 + hydrogen chloride (Cl) → COC(=O)CCl + CSc1cccc(NC=O)c1
Broken: C-C in COC(=O)CC(=O)Nc1cccc(SC)c1 355.0, Cl-H in hydrogen chloride (Cl) 431.1
Formed: C-Cl in COC(=O)CCl 318.9, C-H in CSc1cccc(NC=O)c1 393.4
ΔH = 786.1 - 712.3 = 73.8 kJ/mol

COC(=O)CC(=O)Nc1cccc([N+](=O)[O-])c1 + bromine (BrBr) → COC(=O)CC(=O)Nc1cc(Br)cc([N+](=O)[O-])c1 + hydrogen bromide (Br)
Broken: C-H in COC(=O)CC(=O)Nc1cccc([N+](=O)[O-])c1 474.1, Br-Br in bromine (BrBr) 192.5
Formed: C-Br in COC(=O)CC(=O)Nc1cc(Br)cc([N+](=O)[O-])c1 339.7, H-Br in hydrogen bromide (Br) 364.7
ΔH = 666.6 - 704.4 = -37.8 kJ/mol

COC(=O)c1cccc(NC(=O)CC=O)c1 + hydrogen bromide (Br) → O=CBr + COC(=O)c1cccc(NC(C)=O)c1
Broken: C-C in COC(=O)c1cccc(NC(=O)CC=O)c1 335.8, Br-H in hydrogen bromide (Br) 364.7
Formed: C-Br in O=CBr 283.1, C-H in COC(=O)c1cccc(NC(C)=O)c1 411.5
ΔH = 700.5 - 694.6 = 5.9 kJ/mol